**Isomers (computed, isolated molecules, 298.15 K, machine-learned potential, ±0.3 kcal/mol)**

C13H19N3O5S

| isomer | enthalpy above the lowest of these (kcal/mol) |
| --- | --- |
| CC(C)(C)c1cnc(C(=O)[C@@H]2O[C@H]2S(=O)(=O)[C@H](C=O)CN)[nH]1 | 0.0 |
| CC(C)(C)c1cnc(C(=O)[C@@H]2O[C@@H]2S(=O)(=O)[C@@H](C=O)CN)[nH]1 | 2.0 |
| CC(C)(C)c1cnc(C(=O)[C@@H]2O[C@H]2S(=O)(=O)[C@@H](C=O)CN)[nH]1 | 0.5 |
| CC(C)(C)c1cnc(C(=O)[C@@H]2O[C@@H]2S(=O)(=O)[C@H](C=O)CN)[nH]1 | 3.0 |

C15H20O3

| isomer | enthalpy above the lowest of these (kcal/mol) |
| --- | --- |
| COc1ccc([C@H]2CC[C@H](CC(=O)O)CC2)cc1 | 0.0 |
| COc1ccc([C@H]2CC[C@@H](CC(=O)O)CC2)cc1 | 4.9 |